# Computed enthalpies of homolysis (isolated molecules, 298.15 K, ±0.6 kcal/mol)

## CC(=O)Oc1ccc(C(N)=O)cn1

| bond | radicals formed | enthalpy of homolysis (kcal/mol) |
| --- | --- | --- |
| C-H | CC(=O)Oc1[c]cc(C(N)=O)cn1 + hydrogen atom ([H]) | 114.6 |
| C-H | CC(=O)Oc1c[c]c(C(N)=O)cn1 + hydrogen atom ([H]) | 111.7 |
| N-H | CC(=O)Oc1ccc(C([NH])=O)cn1 + hydrogen atom ([H]) | 111.1 |
| C-H | CC(=O)Oc1ccc(C(N)=O)[c]n1 + hydrogen atom ([H]) | 105.8 |
| C-C | CC(=O)Oc1cc[c]cn1 + N[C]=O | 101.8 |
| C-H | [CH2]C(=O)Oc1ccc(C(N)=O)cn1 + hydrogen atom ([H]) | 99.0 |
| C-N | CC(=O)Oc1ccc([C]=O)cn1 + amino radical ([NH2]) | 98.8 |
| C-O | CC([O])=O + NC(=O)c1cc[c]nc1 | 98.8 |
| C-C | methyl radical ([CH3]) + NC(=O)c1ccc(O[C]=O)nc1 | 92.6 |
| C-O | acetyl radical (C[C]=O) + NC(=O)c1ccc([O])nc1 | 81.1 |

## CC(=O)Oc1ccc(C2CC2)cn1

| bond | radicals formed | enthalpy of homolysis (kcal/mol) |
| --- | --- | --- |
| C-C | CC(=O)Oc1cc[c]cn1 + [CH]1CC1 | 114.2 |
| C-H | CC(=O)Oc1[c]cc(C2CC2)cn1 + hydrogen atom ([H]) | 114.2 |
| C-H | CC(=O)Oc1c[c]c(C2CC2)cn1 + hydrogen atom ([H]) | 112.1 |
| C-H | CC(=O)Oc1ccc(C2[CH]C2)cn1 + hydrogen atom ([H]) | 108.8 |
| C-H | CC(=O)Oc1ccc(C2CC2)[c]n1 + hydrogen atom ([H]) | 107.4 |
| C-H | [CH2]C(=O)Oc1ccc(C2CC2)cn1 + hydrogen atom ([H]) | 98.6 |
| C-O | CC([O])=O + [c]1ccc(C2CC2)cn1 | 98.5 |
| C-H | CC(=O)Oc1ccc([C]2CC2)cn1 + hydrogen atom ([H]) | 98.2 |
| C-C | methyl radical ([CH3]) + O=[C]Oc1ccc(C2CC2)cn1 | 93.0 |
| C-O | acetyl radical (C[C]=O) + [O]c1ccc(C2CC2)cn1 | 77.5 |